# Conformers (calculated, isolated molecules, atoms numbered as in the SMILES, hydrogens last, from a machine-learned potential, ±0.004 eV)

## N#Cc1ccc(CSSCN)cc1

| conformer | shape | ΔE (eV) |
| --- | --- | --- |
| 1 | C5-C6-C7-S8 74°; C6-C7-S8-S9 61°; C7-S8-S9-C10 -91°; S8-S9-C10-N11 -55°; S9-C10-N11-H20 -56° | 0.000 |
| 2 | C5-C6-C7-S8 -75°; C6-C7-S8-S9 -59°; C7-S8-S9-C10 92°; S8-S9-C10-N11 172°; S9-C10-N11-H20 64° | 0.055 |
| 3 | C5-C6-C7-S8 103°; C6-C7-S8-S9 -65°; C7-S8-S9-C10 -87°; S8-S9-C10-N11 -59°; S9-C10-N11-H20 -57° | 0.067 |
| 4 | C5-C6-C7-S8 88°; C6-C7-S8-S9 179°; C7-S8-S9-C10 -87°; S8-S9-C10-N11 -61°; S9-C10-N11-H20 60° | 0.084 |
| 5 | C5-C6-C7-S8 76°; C6-C7-S8-S9 66°; C7-S8-S9-C10 98°; S8-S9-C10-N11 -60°; S9-C10-N11-H20 64° | 0.099 |

## CO[C@@H](O)c1cnc2cnccc2n1

| conformer | shape | ΔE (eV) |
| --- | --- | --- |
| 1 | C1-O2-C3-O4 64°; O2-C3-O4-H19 99°; O2-C3-C5-C6 63°; hydrogen bond O4-H···N14 2.05 Å | 0.000 |
| 2 | C1-O2-C3-O4 -57°; O2-C3-O4-H19 115°; O2-C3-C5-C6 57°; hydrogen bond O4-H···N14 2.01 Å | 0.049 |
| 3 | C1-O2-C3-O4 166°; O2-C3-O4-H19 -51°; O2-C3-C5-C6 -70° | 0.133 |
| 4 | C1-O2-C3-O4 68°; O2-C3-O4-H19 -96°; O2-C3-C5-C6 -57° | 0.164 |

## CC(=O)N[C@@H]1CCC=C[C@@H]1[N+](=O)[O-]

| conformer | shape | ΔE (eV) |
| --- | --- | --- |
| 1 | C1-C2-N4-C5 -177°; C2-N4-C5-C6 -147°; C9-C10-N11-O12 82° | 0.000 |
| 2 | C1-C2-N4-C5 173°; C2-N4-C5-C6 -107°; C9-C10-N11-O12 74°; hydrogen bond N4-H···O13 2.25 Å | 0.006 |
| 3 | C1-C2-N4-C5 -177°; C2-N4-C5-C6 -77°; C9-C10-N11-O12 150° | 0.039 |
| 4 | C1-C2-N4-C5 -177°; C2-N4-C5-C6 -79°; C9-C10-N11-O12 153° | 0.048 |
| 5 | C1-C2-N4-C5 2°; C2-N4-C5-C6 -132°; C9-C10-N11-O12 82° | 0.205 |

## CC(=O)N[C@@H]1CCC=C[C@H]1[N+](=O)[O-]

| conformer | shape | ΔE (eV) |
| --- | --- | --- |
| 1 | C1-C2-N4-C5 176°; C2-N4-C5-C6 62°; C9-C10-N11-O12 109° | 0.000 |
| 2 | C1-C2-N4-C5 -173°; C2-N4-C5-C6 -77°; C9-C10-N11-O12 33°; hydrogen bond N4-H···O13 2.29 Å | 0.012 |
| 3 | C1-C2-N4-C5 -179°; C2-N4-C5-C6 -165°; C9-C10-N11-O12 -68° | 0.060 |
| 4 | C1-C2-N4-C5 -167°; C2-N4-C5-C6 -137°; C9-C10-N11-O12 35° | 0.083 |
| 5 | C1-C2-N4-C5 175°; C2-N4-C5-C6 -86°; C9-C10-N11-O12 116° | 0.095 |

## NC[C@@H](O)[C@@H](O)S

| conformer | shape | ΔE (eV) |
| --- | --- | --- |
| 1 | H8-N1-C2-C3 -85°; N1-C2-C3-O4 -35°; C2-C3-O4-H13 21°; C2-C3-C5-O6 179°; C3-C5-O6-H15 46°; hydrogen bond O4-H···N1 1.98 Å; hydrogen bond O6-H···O4 2.24 Å | 0.000 |
| 2 | H8-N1-C2-C3 -162°; N1-C2-C3-O4 54°; C2-C3-O4-H13 -38°; C2-C3-C5-O6 175°; C3-C5-O6-H15 53°; hydrogen bond O4-H···N1 2.16 Å | 0.015 |
| 3 | H8-N1-C2-C3 -162°; N1-C2-C3-O4 56°; C2-C3-O4-H13 -39°; C2-C3-C5-O6 176°; C3-C5-O6-H15 56°; hydrogen bond O4-H···N1 2.19 Å | 0.043 |
| 4 | H8-N1-C2-C3 164°; N1-C2-C3-O4 175°; C2-C3-O4-H13 179°; C2-C3-C5-O6 177°; C3-C5-O6-H15 164° | 0.056 |
| 5 | H8-N1-C2-C3 66°; N1-C2-C3-O4 58°; C2-C3-O4-H13 175°; C2-C3-C5-O6 60°; C3-C5-O6-H15 175° | 0.076 |

## NC[C@@H](O)[C@H](O)S

| conformer | shape | ΔE (eV) |
| --- | --- | --- |
| 1 | H8-N1-C2-C3 161°; N1-C2-C3-O4 -41°; C2-C3-O4-H13 24°; C2-C3-C5-O6 -58°; C3-C5-O6-H15 -72°; hydrogen bond O4-H···N1 2.00 Å | 0.000 |
| 2 | H8-N1-C2-C3 80°; N1-C2-C3-O4 51°; C2-C3-O4-H13 -35°; C2-C3-C5-O6 -62°; C3-C5-O6-H15 -52°; hydrogen bond O4-H···N1 2.11 Å | 0.005 |
| 3 | H8-N1-C2-C3 67°; N1-C2-C3-O4 -57°; C2-C3-O4-H13 158°; C2-C3-C5-O6 -61°; C3-C5-O6-H15 31°; hydrogen bond O6-H···N1 1.86 Å | 0.048 |
| 4 | H8-N1-C2-C3 153°; N1-C2-C3-O4 -49°; C2-C3-O4-H13 35°; C2-C3-C5-O6 -168°; C3-C5-O6-H15 35°; hydrogen bond O4-H···N1 2.09 Å; hydrogen bond O6-H···O4 2.07 Å | 0.055 |
| 5 | H8-N1-C2-C3 -53°; N1-C2-C3-O4 58°; C2-C3-O4-H13 72°; C2-C3-C5-O6 -65°; C3-C5-O6-H15 -158° | 0.084 |